Computed geometry (gas phase, Å, at the energy minimum)

**O=C(N[C@]1([N+](=O)[O-])CCCSC1)c1cnno1, C8H10N4O4S**

27
O=C(N[C@]1([N+](=O)[O-])CCCSC1)c1cnno1 C8H10N4O4S
C -0.0845 -1.6556 0.7048
O 2.2422 -1.2974 -1.1595
H 0.7894 0.1396 1.0689
H -1.9854 3.3351 -0.4611
C 0.9013 1.4794 -1.0246
H -0.9284 0.3301 -2.6979
H 1.0308 1.7367 -2.0772
C 0.0141 2.5193 -0.3442
N 0.1416 -2.8817 4.1339
H 1.8921 1.4577 -0.5665
S -2.2609 1.0281 -0.8273
N 0.5659 -1.7145 4.2816
H 0.5044 3.4909 -0.4287
H -0.5682 -4.0668 2.4768
O -0.5246 -2.4734 -0.0759
H -0.0852 2.3008 0.7204
C -1.0451 0.0006 -1.6690
C -0.1886 -3.1246 2.8206
H -1.3055 2.8720 -2.0215
O 0.5406 -1.0685 2.9923
H -1.4214 -1.0180 -1.6650
C 0.0698 -1.9823 2.1429
C -1.3710 2.5933 -0.9680
N 1.3182 -0.8026 -1.7757
O 1.1452 -0.8727 -2.9793
C 0.3139 0.0700 -0.9731
N 0.2995 -0.3956 0.3722

Rotational constants (GHz): 0.670, 0.298, 0.256

**O=C(N[C@]1([N+](=O)[O-])CCNCNC1)[C@H]1CCCc2nn[nH]c21, C12H19N7O3**

41
O=C(N[C@]1([N+](=O)[O-])CCNCNC1)[C@H]1CCCc2nn[nH]c21 C12H19N7O3
C -2.7502 0.3207 -3.4227
C 1.2389 -0.1646 0.9774
C -2.0160 -0.4684 -2.5789
H 2.9388 0.2634 4.2533
N 2.1986 0.2406 -0.1701
H -0.7503 -2.0660 -3.1449
H -2.5985 -1.0845 -0.6365
H 2.4427 -2.8627 2.8547
C -3.5750 1.4764 -2.9757
H 0.5756 -2.1143 1.5028
H -1.7033 1.8046 -1.0055
H -0.5189 0.9019 0.6497
H -4.1752 2.3131 -1.0739
C -2.4565 1.0599 -0.7295
C 2.2889 -1.7889 2.7340
C -3.7655 1.3798 -1.4587
H 1.6666 -1.4762 3.5755
H -3.0741 2.4127 -3.2316
O 1.8233 1.1348 -0.9084
N -1.7653 -1.1478 -4.6746
H -2.6200 1.1241 0.3480
N 3.5676 -1.1131 2.8700
O 3.3015 -0.2770 -0.1971
N 2.8139 1.2346 2.4397
C 1.5355 -1.6055 1.4158
N -0.1029 -0.0022 0.5013
H -4.5380 1.4812 -3.4845
H 4.4777 0.6374 3.4827
H 0.8869 0.6597 2.9222
C 1.4668 0.9436 2.0420
N -1.4303 -1.3679 -3.3952
H 2.0753 -2.1051 0.6165
H 4.1042 -1.1874 2.0158
H 1.0261 1.8554 1.6301
H -4.4916 0.5942 -1.2351
O 0.0987 -1.6012 -1.0845
H 3.3942 1.4932 1.6541
C 3.4725 0.2630 3.3008
C -1.9377 -0.3389 -1.0958
N -2.5741 -0.1233 -4.6969
C -0.5506 -0.6995 -0.5862

Rotational constants (GHz): 0.705, 0.149, 0.141

**O=C(N[C@]1([N+](=O)[O-])CCNCNC1)[C@@H]1CCCc2nn[nH]c21, C12H19N7O3**

41
O=C(N[C@]1([N+](=O)[O-])CCNCNC1)[C@@H]1CCCc2nn[nH]c21 C12H19N7O3
H 3.1886 -2.1082 0.8817
H -3.3980 1.0814 -3.5535
C 2.3770 0.3406 2.0770
H -3.1078 2.4302 -1.2985
C 3.0817 0.5369 0.7309
N -0.8145 -0.5941 -3.6883
C -1.0814 0.4581 0.6367
H 3.4027 -0.3879 -1.0442
O 0.7134 -0.4732 4.3243
H -4.7408 0.5882 -1.5524
C 0.7694 -1.6166 1.8374
C -1.6503 0.0749 -2.8474
C -0.9217 0.5381 -1.7852
N 0.3436 0.2543 3.4158
H -0.9579 2.2496 -0.5123
H -3.5448 -0.5673 -0.9817
C -1.4479 1.2746 -0.5953
C -3.1285 0.2130 -2.9471
H 2.8926 -0.4058 2.6773
H 2.6953 -2.4199 -0.7863
H 2.4536 1.2842 2.6213
N 2.6943 -0.4092 -0.3207
H 4.1561 0.5020 0.9377
N 0.3402 0.1170 -2.0300
H 2.8768 1.5417 0.3537
H 1.1635 0.1028 -1.4173
N 0.2166 0.6732 1.0330
H -3.4051 1.6062 0.2269
C -2.9622 1.4904 -0.7615
C 0.9052 -0.0835 2.0128
H 0.4733 -1.9081 -0.1684
N 0.3898 -0.5739 -3.1824
H -3.5510 -0.6644 -3.4345
O -1.8071 -0.3645 1.1491
C 2.4899 -1.8110 0.0921
H -0.2598 -1.9047 2.0251
O -0.3771 1.2253 3.5331
C -3.6732 0.3705 -1.5237
H 0.6498 1.5235 0.7191
N 1.1606 -2.1124 0.5434
H 1.3952 -2.0720 2.6022

Rotational constants (GHz): 0.477, 0.239, 0.184